# Bond lengths and angles, calculated (gas phase, atoms numbered as in the SMILES, hydrogens last)

## O=C(O)N1CCN(Cc2ccccc2)CC1

bond	length (Å)
O1=C2	1.213
C2-O3	1.358
C2-N4	1.350
N4-C5	1.452
C5-C6	1.517
C6-N7	1.457
N7-C8	1.457
C8-C9	1.506
C9:C10	1.396
C10:C11	1.389
C11:C12	1.393
C12:C13	1.389
C13:C14	1.393
N7-C15	1.457
C15-C16	1.516
C16-N4	1.450
C14:C9	1.391
O3-H17	0.963
C5-H18	1.084
C5-H19	1.094
C6-H20	1.103
C6-H21	1.090
C8-H22	1.102
C8-H23	1.092
C10-H24	1.082
C11-H25	1.081
C12-H26	1.081
C13-H27	1.081
C14-H28	1.083
C15-H29	1.103
C15-H30	1.090
C16-H31	1.086
C16-H32	1.094

angle	value (degrees)
O1-C2-O3	121.9
O1-C2-N4	125.7
O3-C2-N4	112.4
C2-N4-C5	124.9
C2-N4-C16	119.4
C5-N4-C16	115.0
N4-C5-C6	109.5
C5-C6-N7	110.5
C6-N7-C8	111.0
C6-N7-C15	109.7
C8-N7-C15	110.3
N7-C8-C9	112.6
C8-C9-C10	120.2
C8-C9-C14	120.8

## CNc1nocc1C(=O)OCCO

bond	length (Å)
C1-N2	1.447
N2-C3	1.351
C3:N4	1.317
N4:O5	1.419
O5:C6	1.322
C6:C7	1.358
C7-C8	1.451
C8=O9	1.218
C8-O10	1.332
O10-C11	1.448
C11-C12	1.518
C12-O13	1.407
C7:C3	1.436
C1-H14	1.088
C1-H15	1.092
C1-H16	1.086
N2-H17	1.005
C6-H18	1.076
C11-H19	1.086
C11-H20	1.089
C12-H21	1.096
C12-H22	1.090
O13-H23	0.964

angle	value (degrees)
C1-N2-C3	119.9
N2-C3-N4	122.6
N2-C3-C7	125.9
N4-C3-C7	111.4
C3-N4-O5	105.0
N4-O5-C6	109.2
O5-C6-C7	110.9
C6-C7-C8	130.1
C6-C7-C3	103.5
C8-C7-C3	126.4
C7-C8-O9	122.9
C7-C8-O10	112.8
O9-C8-O10	124.2
C8-O10-C11	117.3

## C=C[C@H](OC/C=C\[N+](=O)[O-])N(C)C

bond	length (Å)
C1=C2	1.330
C2-C3	1.505
C3-O4	1.430
O4-C5	1.413
C5-C6	1.493
C6=C7	1.331
C7-N8	1.448
N8=O9	1.226
N8-O10	1.224
C3-N11	1.432
N11-C12	1.456
N11-C13	1.454
C1-H14	1.081
C1-H15	1.080
C2-H16	1.083
C3-H17	1.098
C5-H18	1.095
C5-H19	1.093
C6-H20	1.083
C7-H21	1.076
C12-H22	1.088
C12-H23	1.087
C12-H24	1.096
C13-H25	1.089
C13-H26	1.096
C13-H27	1.089

angle	value (degrees)
C1-C2-C3	124.7
C2-C3-O4	111.8
C2-C3-N11	111.1
O4-C3-N11	110.8
C3-O4-C5	112.8
O4-C5-C6	106.5
C5-C6-C7	129.2
C6-C7-N8	122.9
C7-N8-O9	118.6
C7-N8-O10	116.4
O9-N8-O10	125.0
C3-N11-C12	113.9
C3-N11-C13	112.1
C12-N11-C13	110.9

## N#C/C=N/OC(=O)COC(F)(F)F

bond	length (Å)
N1#C2	1.157
C2-C3	1.431
C3=N4	1.278
N4-O5	1.392
O5-C6	1.384
C6=O7	1.185
C6-C8	1.518
C8-O9	1.416
O9-C10	1.345
C10-F11	1.339
C10-F12	1.334
C10-F13	1.314
C3-H14	1.084
C8-H15	1.086
C8-H16	1.088

angle	value (degrees)
N1-C2-C3	177.4
C2-C3-N4	117.5
C3-N4-O5	109.2
N4-O5-C6	112.7
O5-C6-O7	117.9
O5-C6-C8	116.0
O7-C6-C8	126.1
C6-C8-O9	109.3
C8-O9-C10	114.9
O9-C10-F11	111.8
O9-C10-F12	112.6
O9-C10-F13	108.2
F11-C10-F12	106.4
F11-C10-F13	108.5

## NCc1cccc(C(=O)C[N+](=O)[O-])c1

bond	length (Å)
N1-C2	1.461
C2-C3	1.508
C3:C4	1.391
C4:C5	1.394
C5:C6	1.385
C6:C7	1.397
C7-C8	1.486
C8=O9	1.208
C8-C10	1.527
C10-N11	1.482
N11=O12	1.219
N11-O13	1.219
C7:C14	1.393
C14:C3	1.394
N1-H15	1.011
N1-H16	1.012
C2-H17	1.095
C2-H18	1.092
C4-H19	1.083
C5-H20	1.080
C6-H21	1.080
C10-H22	1.086
C10-H23	1.086
C14-H24	1.081

angle	value (degrees)
N1-C2-C3	110.9
C2-C3-C4	121.0
C2-C3-C14	120.3
C4-C3-C14	118.8
C3-C4-C5	120.9
C4-C5-C6	120.1
C5-C6-C7	119.5
C6-C7-C8	118.1
C6-C7-C14	120.1
C8-C7-C14	121.8
C7-C8-O9	122.9
C7-C8-C10	116.6
O9-C8-C10	120.6
C8-C10-N11	109.0

## N#CC/C(=N\O)C(N)=O

bond	length (Å)
N1#C2	1.155
C2-C3	1.464
C3-C4	1.502
C4=N5	1.277
N5-O6	1.383
C4-C7	1.503
C7-N8	1.347
C7=O9	1.217
C3-H10	1.088
C3-H11	1.089
O6-H12	0.961
N8-H13	1.002
N8-H14	1.002

angle	value (degrees)
N1-C2-C3	179.3
C2-C3-C4	111.4
C3-C4-N5	124.8
C3-C4-C7	118.0
N5-C4-C7	117.3
C4-N5-O6	111.7
C4-C7-N8	115.6
C4-C7-O9	119.9
N8-C7-O9	124.5